Computed enthalpies of homolysis (gas phase, 298.15 K, ±0.5 kcal/mol)

CC(C)(C)c1nc(O)c[nH]1:

bond	radicals formed	enthalpy of homolysis (kcal/mol)
C-C	[CH3] + C[C](C)c1nc(O)c[nH]1	73.5
O-H	CC(C)(C)c1nc([O])c[nH]1 + [H]	80.9
N-H	CC(C)(C)C1=NC(O)=C[N]1 + [H]	84.0
C-H	[CH2]C(C)(C)c1nc(O)c[nH]1 + [H]	101.4
C-C	C[C](C)C + Oc1c[nH][c]n1	106.8
C-O	CC(C)(C)c1n[c]c[nH]1 + [OH]	116.9
C-H	CC(C)(C)c1nc(O)[c][nH]1 + [H]	117.0

O=CC(C(=O)CO)C(=O)c1nnnn1C#CC1CSCS1:

bond	radicals formed	enthalpy of homolysis (kcal/mol)
C-C	[CH]=O + O=C([CH]C(=O)c1nnnn1C#CC1CSCS1)CO	73.6
C-C	O=C[CH]C(=O)c1nnnn1C#CC1CSCS1 + O=[C]CO	75.2
C-C	O=C[CH]C(=O)CO + O=[C]c1nnnn1C#CC1CSCS1	77.9
C-H	O=CC(C(=O)CO)C(=O)c1nnnn1C#C[C]1CSCS1 + [H]	82.2
C-H	O=CC(C(=O)[CH]O)C(=O)c1nnnn1C#CC1CSCS1 + [H]	83.6
C-C	O=[C]C(C=O)C(=O)c1nnnn1C#CC1CSCS1 + [CH2]O	86.7
C-H	O=CC(C(=O)CO)C(=O)c1nnnn1C#CC1CS[CH]S1 + [H]	89.8
C-H	O=C[C](C(=O)CO)C(=O)c1nnnn1C#CC1CSCS1 + [H]	90.6
C-H	O=[C]C(C(=O)CO)C(=O)c1nnnn1C#CC1CSCS1 + [H]	90.9
C-O	[CH2]C(=O)C(C=O)C(=O)c1nnnn1C#CC1CSCS1 + [OH]	92.5
C-H	O=CC(C(=O)CO)C(=O)c1nnnn1C#CC1[CH]SCS1 + [H]	94.4
O-H	[O]CC(=O)C(C=O)C(=O)c1nnnn1C#CC1CSCS1 + [H]	107.8
C-C	O=[C]C(C=O)C(=O)CO + C(#Cn1[c]nnn1)C1CSCS1	109.7
C-C	[C]#Cn1nnnc1C(=O)C(C=O)C(=O)CO + [CH]1CSCS1	117.9
C-N	O=CC(C(=O)CO)C(=O)C1=NN=N[N]1 + [C]#CC1CSCS1	126.5

Nc1cc(-c2ccccc2)n[nH]1:

bond	radicals formed	enthalpy of homolysis (kcal/mol)
N-H	[NH]c1cc(-c2ccccc2)n[nH]1 + [H]	84.0
N-H	NC1=CC(c2ccccc2)=N[N]1 + [H]	88.0
C-N	[NH2] + [c]1cc(-c2ccccc2)n[nH]1	108.9
C-H	Nc1cc(-c2[c]cccc2)n[nH]1 + [H]	112.2
C-H	Nc1cc(-c2c[c]ccc2)n[nH]1 + [H]	112.5
C-H	Nc1cc(-c2cc[c]cc2)n[nH]1 + [H]	112.8
C-H	Nc1[c]c(-c2ccccc2)n[nH]1 + [H]	120.1
C-C	Nc1c[c]n[nH]1 + [c]1ccccc1	123.5